Reaction thermochemistry, calculated (isolated molecules, 298.15 K, machine-learned potential, ±3 kJ/mol)

reaction: type | reaction enthalpy (kJ/mol) | Gibbs energy of reaction (kJ/mol) | log10 K
CN(C)C1CC(=O)N(N(C)C)C1 + chlorine, ClCl ⇌ CN(C)N1CC(Cl)(N(C)C)CC1=O + hydrogen chloride, Cl: chlorination of a saturated carbon | -149.6 | -146.5 | 25.7
CN(C)C1CC(=O)N(N(C)C)C1 + chlorine, ClCl ⇌ CN(CCl)C1CC(=O)N(N(C)C)C1 + hydrogen chloride, Cl: chlorination of a saturated carbon | -141.8 | -139.3 | 24.4
CN(C)C1CC(=O)N(O)C1 + chlorine, ClCl ⇌ CN(CCl)C1CC(=O)N(O)C1 + hydrogen chloride, Cl: chlorination of a saturated carbon | -140.0 | -138.2 | 24.2
CN(C)C1CC(=O)N(O)C1 + chlorine, ClCl ⇌ CN(C)C1CC(=O)N(O)C1Cl + hydrogen chloride, Cl: chlorination of a saturated carbon | -125.7 | -122.5 | 21.5
CN(C)C1CC(=O)N(S(C)(=O)=O)C1 + chlorine, ClCl ⇌ CN(C)C1CC(=O)N(S(C)(=O)=O)C1Cl + hydrogen chloride, Cl: chlorination of a saturated carbon | -129.7 | -125.9 | 22.1
CN(C)C1CC(=O)N(S(C)(=O)=O)C1 + chlorine, ClCl ⇌ CN(CCl)C1CC(=O)N(S(C)(=O)=O)C1 + hydrogen chloride, Cl: chlorination of a saturated carbon | -140.4 | -137.4 | 24.1
CN(C)C1CC(=O)N(S)C1 + chlorine, ClCl ⇌ CN(CCl)C1CC(=O)N(S)C1 + hydrogen chloride, Cl: chlorination of a saturated carbon | -140.4 | -138.1 | 24.2
CN(C)C1CC(=O)N(S)C1 + chlorine, ClCl ⇌ CN(C)C1CC(=O)N(S)C1Cl + hydrogen chloride, Cl: chlorination of a saturated carbon | -132.3 | -128.1 | 22.4